Enthalpies of homolysis of COc1ccc(C(N)(O)C[SiH3])cc1, calculated (gas phase, 298.15 K, from a machine-learned potential, ±0.6 kcal/mol)

| bond | radicals formed | enthalpy of homolysis (kcal/mol) |
| --- | --- | --- |
| C-H | COc1c[c]c(C(N)(O)C[SiH3])cc1 + [H] | 112.8 |
| C-H | COc1[c]cc(C(N)(O)C[SiH3])cc1 + [H] | 112.6 |
| O-H | COc1ccc(C(N)([O])C[SiH3])cc1 + [H] | 105.5 |
| N-H | COc1ccc(C([NH])(O)C[SiH3])cc1 + [H] | 102.6 |
| C-O | C[O] + NC(O)(C[SiH3])c1cc[c]cc1 | 102.2 |
| C-C | COc1cc[c]cc1 + N[C](O)C[SiH3] | 99.1 |
| C-H | COc1ccc(C(N)(O)[CH][SiH3])cc1 + [H] | 98.1 |
| C-H | [CH2]Oc1ccc(C(N)(O)C[SiH3])cc1 + [H] | 97.7 |
| Si-H | COc1ccc(C(N)(O)C[SiH2])cc1 + [H] | 92.5 |
| C-Si | [CH2]C(N)(O)c1ccc(OC)cc1 + [SiH3] | 87.5 |
| C-O | COc1ccc([C](N)C[SiH3])cc1 + [OH] | 83.9 |
| C-N | COc1ccc([C](O)C[SiH3])cc1 + [NH2] | 77.0 |
| C-C | COc1ccc([C](N)O)cc1 + [CH2][SiH3] | 73.6 |
| C-O | [CH3] + NC(O)(C[SiH3])c1ccc([O])cc1 | 65.0 |